## Computed conformers (isolated molecules, atoms numbered as in the SMILES, hydrogens last, ±0.4 kJ/mol)

### C=CN1C[C@H]2C[C@H](CN)CCN[C@@H]2N1

{"conformer": "1", "shape": "C1-C2-N3-C4 26°; C6-C7-C8-N9 -59°; C7-C8-N9-H26 167°", "relative_energy_kj_per_mol": 0.0}
{"conformer": "2", "shape": "C1-C2-N3-C4 27°; C6-C7-C8-N9 168°; C7-C8-N9-H26 -71°", "relative_energy_kj_per_mol": 0.2}
{"conformer": "3", "shape": "C1-C2-N3-C4 26°; C6-C7-C8-N9 68°; C7-C8-N9-H26 -61°", "relative_energy_kj_per_mol": 0.6}
{"conformer": "4", "shape": "C1-C2-N3-C4 26°; C6-C7-C8-N9 -59°; C7-C8-N9-H26 -58°", "relative_energy_kj_per_mol": 2.9}
{"conformer": "5", "shape": "C1-C2-N3-C4 -144°; C6-C7-C8-N9 177°; C7-C8-N9-H26 72°", "relative_energy_kj_per_mol": 5.6}

### C=CN1C[C@H]2C[C@@H](CN)CCN[C@H]2N1

{"conformer": "1", "shape": "C1-C2-N3-C4 27°; C6-C7-C8-N9 -65°; C7-C8-N9-H26 -72°", "relative_energy_kj_per_mol": 0.0}
{"conformer": "2", "shape": "C1-C2-N3-C4 15°; C6-C7-C8-N9 -65°; C7-C8-N9-H26 -71°", "relative_energy_kj_per_mol": 0.5}
{"conformer": "3", "shape": "C1-C2-N3-C4 15°; C6-C7-C8-N9 -174°; C7-C8-N9-H26 -171°", "relative_energy_kj_per_mol": 2.2}
{"conformer": "4", "shape": "C1-C2-N3-C4 27°; C6-C7-C8-N9 -177°; C7-C8-N9-H26 164°", "relative_energy_kj_per_mol": 2.2}
{"conformer": "5", "shape": "C1-C2-N3-C4 15°; C6-C7-C8-N9 59°; C7-C8-N9-H26 60°", "relative_energy_kj_per_mol": 3.9}

### C=CN1C[C@H]2C[C@@H](CN)CCN[C@@H]2N1

{"conformer": "1", "shape": "C1-C2-N3-C4 26°; C6-C7-C8-N9 -61°; C7-C8-N9-H26 172°", "relative_energy_kj_per_mol": 0.0}
{"conformer": "2", "shape": "C1-C2-N3-C4 27°; C6-C7-C8-N9 -59°; C7-C8-N9-H26 -56°", "relative_energy_kj_per_mol": 1.1}
{"conformer": "3", "shape": "C1-C2-N3-C4 27°; C6-C7-C8-N9 -172°; C7-C8-N9-H26 -173°", "relative_energy_kj_per_mol": 5.1}
{"conformer": "4", "shape": "C1-C2-N3-C4 -146°; C6-C7-C8-N9 66°; C7-C8-N9-H26 76°", "relative_energy_kj_per_mol": 6.4}
{"conformer": "5", "shape": "C1-C2-N3-C4 -146°; C6-C7-C8-N9 -170°; C7-C8-N9-H26 -62°", "relative_energy_kj_per_mol": 6.5}

### C/C(=C/CCl)CCO

{"conformer": "1", "shape": "C2-C3-C4-Cl5 -114°; C1-C2-C6-C7 -87°; C2-C6-C7-O8 -71°; C6-C7-O8-H19 63°", "relative_energy_kj_per_mol": 0.0}
{"conformer": "2", "shape": "C2-C3-C4-Cl5 107°; C1-C2-C6-C7 -83°; C2-C6-C7-O8 -62°; C6-C7-O8-H19 59°", "relative_energy_kj_per_mol": 2.2}
{"conformer": "3", "shape": "C2-C3-C4-Cl5 -104°; C1-C2-C6-C7 -105°; C2-C6-C7-O8 51°; C6-C7-O8-H19 -77°", "relative_energy_kj_per_mol": 6.1}
{"conformer": "4", "shape": "C2-C3-C4-Cl5 117°; C1-C2-C6-C7 -87°; C2-C6-C7-O8 -70°; C6-C7-O8-H19 176°", "relative_energy_kj_per_mol": 6.5}
{"conformer": "5", "shape": "C2-C3-C4-Cl5 -109°; C1-C2-C6-C7 89°; C2-C6-C7-O8 -174°; C6-C7-O8-H19 180°", "relative_energy_kj_per_mol": 9.2}